**Geometry (calculated, isolated molecules, Å, at the energy minimum)**

22
C10H11F
H -0.945 1.147 -1.555
C 1.511 -2.749 -0.217
C -0.663 -1.775 0.142
H -2.251 0.129 -0.966
C 0.195 3.282 0.975
C 0.986 -0.578 -1.120
H -2.103 2.142 0.409
C -0.047 1.981 0.924
C 0.231 -2.823 0.323
C -0.298 -0.638 -0.580
H 1.283 0.298 -1.682
H -1.659 -1.840 0.563
H 1.137 3.739 1.237
F -0.755 4.197 0.701
H 2.207 -3.564 -0.078
H -0.071 -3.698 0.882
C -1.258 0.511 -0.726
H -1.697 0.725 1.369
C 1.886 -1.624 -0.940
C -1.356 1.362 0.550
H 2.877 -1.559 -1.367
H 0.788 1.333 1.158

Structure: F/C=C\CCc1ccccc1

19
C9H9F
H -0.428 2.115 1.266
H 0.996 1.151 3.146
H -1.256 0.773 2.018
C -0.623 -0.963 -2.400
F 2.887 -0.400 2.480
H 0.404 0.754 -3.179
C 1.795 -0.137 1.739
C 0.859 0.691 2.175
H -0.675 -1.467 -3.354
H -1.642 -2.524 -1.335
C -0.017 0.285 -2.301
C -0.494 0.347 0.071
C 0.047 0.933 -1.072
C -1.099 -0.903 -0.039
H 1.795 -0.666 0.798
C -0.388 1.032 1.407
H 0.522 1.903 -0.998
C -1.166 -1.556 -1.265
H -1.520 -1.369 0.843

Structure: F/C=C/Cc1ccccc1

16
C7H7FS
C -0.684 2.813 0.885
H -0.693 -0.228 1.910
C -0.088 -0.546 -0.080
C 0.434 -1.800 0.068
C -0.747 0.311 0.962
H 0.955 1.686 1.386
F -1.974 2.893 0.516
H -0.220 3.783 0.971
S 0.081 -0.003 -1.705
C -0.089 1.650 1.105
C 0.842 -1.460 -2.185
C 0.968 -2.329 -1.141
H 0.431 -2.326 1.011
H 1.159 -1.594 -3.205
H -1.802 0.450 0.729
H 1.426 -3.301 -1.228

Structure: F/C=C\Cc1cccs1

15
C5H8ClF
H -2.248 -0.244 0.091
H -0.598 -2.011 0.261
C -0.292 -1.041 -0.113
C -1.216 0.096 0.200
H 2.413 0.511 -0.768
H -1.822 1.345 1.862
H 0.835 1.130 -1.274
H -1.115 -0.206 2.348
H -1.077 0.928 -0.487
C -1.065 0.604 1.626
Cl 0.516 1.403 1.867
C 0.872 -0.967 -0.762
F 1.850 0.055 -2.639
H 1.450 -1.872 -0.905
C 1.497 0.269 -1.308

Structure: FC/C=C\CCCl

22
C10H10ClF
H 0.212 -0.681 -2.306
C -1.784 -0.222 0.755
C 0.902 -0.444 -1.506
C 0.619 0.617 -0.648
H 2.274 -2.024 -2.025
H -0.870 -0.796 0.867
H -2.746 1.410 -0.104
H 1.314 1.717 1.056
C 2.935 -0.899 -0.327
H -0.476 2.441 -0.487
C 1.520 0.900 0.377
H 3.376 0.374 1.339
C -0.649 1.407 -0.796
C -1.816 0.862 -0.015
C 2.679 0.150 0.545
Cl 4.377 -1.839 -0.130
H -2.753 -0.755 2.586
C -2.957 -0.744 1.514
H -3.201 -1.760 1.199
C 2.055 -1.205 -1.355
H -0.930 1.454 -1.851
F -4.081 0.037 1.312

Structure: FC/C=C/Cc1ccc(Cl)cc1